Relaxed molecules, calculated positions (Å). Atoms in the order of the SMILES, hydrogens last

O=C1OC[C@H](Br)[C@@H]1C1CCC1:

Bonds of each atom but hydrogen, with their lengths:
O1: C2 1.19
C2: O1 1.19, O3 1.36, C7 1.53
O3: C2 1.36, C4 1.44
C4: O3 1.44, C5 1.52, H12 1.09, H13 1.09
C5: C4 1.52, Br6 1.95, C7 1.52, H14 1.08
Br6: C5 1.95
C7: C2 1.53, C5 1.52, C8 1.51, H15 1.10
C8: C7 1.51, C9 1.54, C11 1.54, H16 1.09
C9: C8 1.54, C10 1.55, H17 1.09, H18 1.09
C10: C9 1.55, C11 1.54, H19 1.09, H20 1.09
C11: C8 1.54, C10 1.54, H21 1.09, H22 1.09

atom	x (Å)	y (Å)	z (Å)
O1	1.79	0.32	2.06
C2	1.61	-0.45	1.17
O3	2.50	-1.43	0.85
C4	2.01	-2.20	-0.26
C5	0.99	-1.31	-0.95
Br6	1.89	-0.13	-2.22
C7	0.41	-0.55	0.23
C8	-0.29	0.77	-0.01
C9	-1.13	1.37	1.13
C10	-2.15	1.83	0.06
C11	-1.55	0.77	-0.89
H12	1.53	-3.10	0.12
H13	2.86	-2.47	-0.88
H14	0.26	-1.86	-1.53
H15	-0.29	-1.24	0.72
H16	0.43	1.51	-0.37
H17	-0.66	2.12	1.77
H18	-1.56	0.59	1.76
H19	-3.21	1.77	0.29
H20	-1.92	2.84	-0.29
H21	-1.44	1.02	-1.95
H22	-2.09	-0.17	-0.80

Fc1ccc[nH]1:

Bonds of each atom but hydrogen, with their lengths:
F1: C2 1.32
C2: F1 1.32, C3 1.36, N6 1.35
C3: C2 1.36, C4 1.43, H7 1.07
C4: C3 1.43, C5 1.37, H8 1.07
C5: C4 1.37, N6 1.38, H9 1.08
N6: C2 1.35, C5 1.38, H10 1.00

atom	x (Å)	y (Å)	z (Å)
F1	-1.55	0.86	-1.67
C2	-0.67	0.36	-0.82
C3	0.42	-0.43	-1.04
C4	0.99	-0.66	0.25
C5	0.22	0.00	1.17
N6	-0.81	0.63	0.50
H7	0.76	-0.79	-1.99
H8	1.86	-1.24	0.47
H9	0.31	0.08	2.24
H10	-1.54	1.18	0.90

C=C(C)NC(=O)NCCO:

Bonds of each atom but hydrogen, with their lengths:
C1: C2 1.33, H11 1.08, H12 1.08
C2: C1 1.33, C3 1.49, N4 1.41
C3: C2 1.49, H13 1.09, H14 1.09, H15 1.08
N4: C2 1.41, C5 1.38, H16 1.00
C5: N4 1.38, O6 1.23, N7 1.35
O6: C5 1.23
N7: C5 1.35, C8 1.46, H17 1.00
C8: N7 1.46, C9 1.52, H18 1.10, H19 1.10
C9: C8 1.52, O10 1.40, H20 1.10, H21 1.09
O10: C9 1.40, H22 0.97

atom	x (Å)	y (Å)	z (Å)
C1	-1.37	-1.95	0.47
C2	-0.35	-1.67	1.28
C3	0.22	-2.67	2.23
N4	0.30	-0.42	1.36
C5	0.48	0.58	0.43
O6	1.01	1.63	0.78
N7	0.06	0.34	-0.83
C8	0.45	1.22	-1.93
C9	-0.22	2.58	-1.92
O10	0.44	3.53	-1.13
H11	-1.78	-2.95	0.46
H12	-1.85	-1.21	-0.15
H13	1.27	-2.86	2.00
H14	0.17	-2.29	3.25
H15	-0.33	-3.60	2.18
H16	0.75	-0.20	2.23
H17	-0.17	-0.61	-1.06
H18	0.17	0.69	-2.85
H19	1.54	1.36	-1.94
H20	-1.27	2.45	-1.61
H21	-0.22	2.97	-2.94
H22	0.70	3.09	-0.31

O=C[C@H](CS)C(F)(F)F:

Bonds of each atom but hydrogen, with their lengths:
O1: C2 1.20
C2: O1 1.20, C3 1.52, H10 1.10
C3: C2 1.52, C4 1.52, C6 1.51, H11 1.10
C4: C3 1.52, S5 1.81, H12 1.09, H13 1.08
S5: C4 1.81, H14 1.33
C6: C3 1.51, F7 1.34, F8 1.34, F9 1.33
F7: C6 1.34
F8: C6 1.34
F9: C6 1.33

atom	x (Å)	y (Å)	z (Å)
O1	1.55	-0.60	-1.45
C2	0.74	-1.09	-0.72
C3	-0.30	-0.27	0.03
C4	-0.20	1.22	-0.27
S5	-0.80	1.65	-1.92
C6	-0.18	-0.56	1.51
F7	-0.31	-1.87	1.76
F8	-1.13	0.07	2.21
F9	1.00	-0.17	1.99
H10	0.70	-2.18	-0.56
H11	-1.29	-0.65	-0.27
H12	-0.84	1.77	0.42
H13	0.82	1.56	-0.15
H14	0.23	1.13	-2.59

CCN(C=O)CCOC:

Bonds of each atom but hydrogen, with their lengths:
C1: C2 1.52, H10 1.08, H11 1.09, H12 1.08
C2: C1 1.52, N3 1.45, H13 1.09, H14 1.09
N3: C2 1.45, C4 1.35, C6 1.45
C4: N3 1.35, O5 1.22, H15 1.10
O5: C4 1.22
C6: N3 1.45, C7 1.50, H16 1.10, H17 1.08
C7: C6 1.50, O8 1.42, H18 1.09, H19 1.10
O8: C7 1.42, C9 1.40
C9: O8 1.40, H20 1.09, H21 1.10, H22 1.09

atom	x (Å)	y (Å)	z (Å)
C1	2.25	0.29	-1.71
C2	1.47	0.70	-0.47
N3	0.96	-0.44	0.27
C4	1.52	-0.84	1.43
O5	1.13	-1.78	2.11
C6	-0.21	-1.15	-0.21
C7	-1.49	-0.65	0.40
O8	-1.70	0.69	-0.02
C9	-2.85	1.24	0.57
H10	3.11	-0.31	-1.44
H11	2.60	1.18	-2.24
H12	1.63	-0.28	-2.39
H13	0.63	1.35	-0.72
H14	2.12	1.26	0.21
H15	2.39	-0.23	1.72
H16	-0.25	-1.04	-1.30
H17	-0.09	-2.20	0.03
H18	-1.42	-0.70	1.49
H19	-2.33	-1.28	0.08
H20	-2.95	2.26	0.21
H21	-3.75	0.67	0.30
H22	-2.77	1.25	1.66

N/C=C/C=N/[C@H]1CO1:

Bonds of each atom but hydrogen, with their lengths:
N1: C2 1.37, H9 1.00, H10 1.00
C2: N1 1.37, C3 1.35, H11 1.09
C3: C2 1.35, C4 1.44, H12 1.08
C4: C3 1.44, N5 1.28, H13 1.09
N5: C4 1.28, C6 1.42
C6: N5 1.42, C7 1.46, O8 1.44, H14 1.08
C7: C6 1.46, O8 1.44, H15 1.09, H16 1.08
O8: C6 1.44, C7 1.44

atom	x (Å)	y (Å)	z (Å)
N1	3.51	0.84	0.39
C2	2.16	0.66	0.57
C3	1.25	0.47	-0.41
C4	-0.13	0.21	-0.09
N5	-1.01	0.03	-1.00
C6	-2.34	-0.21	-0.58
C7	-2.75	-1.53	-0.10
O8	-2.63	-0.42	0.81
H9	3.81	1.09	-0.53
H10	4.00	1.32	1.12
H11	1.84	0.62	1.61
H12	1.53	0.49	-1.45
H13	-0.40	0.18	0.97
H14	-3.07	0.40	-1.09
H15	-3.77	-1.88	-0.26
H16	-1.99	-2.29	0.02